**Geometry (computed, isolated molecules, Å, at the energy minimum)**

**CC(C)(C)N(NCN)c1noc(C(F)(F)F)n1, C8H14F3N5O**

Rotational constants (GHz): 0.774, 0.269, 0.220

31
CC(C)(C)N(NCN)c1noc(C(F)(F)F)n1
C -1.835 0.969 -1.756
C -0.959 -0.142 -1.189
C -1.835 -1.272 -0.658
C -0.037 -0.626 -2.306
N -0.143 0.441 -0.081
N -0.781 1.448 0.689
C 0.022 2.687 0.687
N -0.488 3.656 1.614
C 0.701 -0.329 0.660
N 1.037 0.004 1.895
O 1.943 -1.011 2.269
C 2.012 -1.820 1.229
C 2.909 -3.025 1.353
F 4.167 -2.648 1.567
F 2.528 -3.784 2.378
F 2.865 -3.751 0.250
N 1.298 -1.495 0.210
H -2.575 1.309 -1.038
H -2.346 0.581 -2.636
H -1.229 1.821 -2.063
H -1.229 -2.101 -0.295
H -2.466 -0.908 0.154
H -2.483 -1.647 -1.450
H 0.582 -1.462 -1.999
H -0.650 -0.940 -3.151
H 0.608 0.188 -2.635
H -0.837 1.118 1.650
H -0.018 3.089 -0.324
H 1.065 2.479 0.936
H -1.476 3.810 1.469
H -0.349 3.359 2.570

**O=C(OCC(F)F)c1nnc[nH]1, C5H5F2N3O2**

Rotational constants (GHz): 2.652, 0.403, 0.363

17
O=C(OCC(F)F)c1nnc[nH]1
O -0.647 1.696 0.134
C -0.050 0.651 0.033
O -0.612 -0.537 -0.164
C -2.036 -0.504 -0.272
C -2.482 -1.941 -0.337
F -3.807 -1.953 -0.622
F -2.315 -2.534 0.865
C 1.417 0.579 0.119
N 2.203 -0.459 -0.013
N 3.491 -0.010 0.148
C 3.427 1.281 0.372
N 2.141 1.703 0.362
H -2.333 0.020 -1.177
H -2.479 -0.018 0.594
H -1.951 -2.527 -1.085
H 4.269 1.927 0.542
H 1.766 2.625 0.501

**CS/C=C/C=C/C=C\CC#N, C9H11NS**

Rotational constants (GHz): 3.407, 0.218, 0.212

22
CS/C=C/C=C/C=C\CC#N
C -1.128 -3.547 3.889
S -1.793 -3.103 2.274
C -0.914 -1.627 1.992
C -0.746 -1.084 0.772
C -0.080 0.178 0.568
C 0.101 0.747 -0.642
C 0.792 2.007 -0.812
C 1.014 2.661 -1.963
C 0.553 2.213 -3.323
C 1.677 2.077 -4.254
N 2.570 1.982 -4.982
H -0.061 -3.740 3.829
H -1.331 -2.763 4.615
H -1.640 -4.455 4.198
H -0.534 -1.123 2.874
H -1.120 -1.605 -0.103
H 0.299 0.687 1.450
H -0.282 0.232 -1.514
H 1.170 2.462 0.097
H 1.561 3.594 -1.938
H -0.137 2.944 -3.747
H 0.029 1.262 -3.281

**CS/C=C/C=C\C=C\CC#N, C9H11NS**

Rotational constants (GHz): 1.490, 0.376, 0.301

22
CS/C=C/C=C\C=C\CC#N
C -2.369 -2.290 -1.672
S -1.099 -3.512 -2.008
C 0.304 -2.771 -1.315
C 0.402 -1.579 -0.696
C 1.663 -1.110 -0.164
C 1.877 0.064 0.469
C 0.869 1.071 0.727
C 1.125 2.219 1.366
C 0.109 3.290 1.655
C -1.228 2.955 1.166
N -2.274 2.664 0.769
H -2.148 -1.350 -2.173
H -2.476 -2.128 -0.602
H -3.295 -2.700 -2.067
H 1.184 -3.395 -1.422
H -0.472 -0.953 -0.589
H 2.509 -1.776 -0.293
H 2.880 0.281 0.818
H -0.143 0.884 0.386
H 2.128 2.431 1.717
H 0.041 3.472 2.729
H 0.410 4.235 1.200

**COC[C@](C)(C[C@H](c1ccc[nH]1)C(C)(C)C)c1nnno1, C15H24N4O2**

Rotational constants (GHz): 0.427, 0.228, 0.199

45
COC[C@](C)(C[C@H](c1ccc[nH]1)C(C)(C)C)c1nnno1
C -0.228 -4.502 2.590
O 0.429 -3.512 1.830
C -0.392 -2.392 1.615
C 0.344 -1.405 0.711
C 1.624 -0.930 1.395
C -0.637 -0.259 0.379
C -0.098 0.803 -0.593
C 0.757 1.802 0.125
C 0.570 2.521 1.285
C 1.721 3.333 1.485
C 2.580 3.085 0.443
N 1.983 2.160 -0.372
C -1.223 1.464 -1.446
C -0.616 2.585 -2.288
C -1.817 0.424 -2.398
C -2.323 2.048 -0.563
C 0.683 -2.110 -0.565
N 1.804 -2.094 -1.220
N 1.548 -2.848 -2.346
N 0.377 -3.276 -2.370
O -0.261 -2.805 -1.189
H -1.116 -4.871 2.069
H 0.473 -5.319 2.730
H -0.528 -4.112 3.567
H -1.337 -2.700 1.150
H -0.624 -1.894 2.565
H 1.360 -0.365 2.288
H 2.213 -0.287 0.749
H 2.229 -1.787 1.678
H -1.540 -0.712 -0.031
H -0.920 0.216 1.320
H 0.553 0.300 -1.319
H -0.292 2.469 1.929
H 1.900 4.014 2.298
H 3.554 3.479 0.219
H 2.387 1.776 -1.206
H 0.189 2.207 -2.922
H -0.215 3.380 -1.661
H -1.378 3.015 -2.940
H -2.567 0.890 -3.038
H -1.045 -0.001 -3.042
H -2.305 -0.396 -1.872
H -3.078 2.532 -1.184
H -2.823 1.277 0.024
H -1.918 2.795 0.119

**OCCc1cn[nH]c1, C5H8N2O**

Rotational constants (GHz): 4.600, 1.357, 1.220

16
OCCc1cn[nH]c1
O 1.889 -0.875 1.218
C 1.470 0.476 1.267
C 0.922 0.960 -0.071
C -0.274 0.172 -0.500
C -0.303 -1.008 -1.278
N -1.535 -1.489 -1.419
N -2.301 -0.628 -0.734
C -1.597 0.378 -0.167
H 1.133 -1.403 0.945
H 2.351 1.052 1.542
H 0.713 0.618 2.045
H 1.708 0.872 -0.822
H 0.667 2.018 0.015
H 0.525 -1.514 -1.746
H -3.291 -0.779 -0.701
H -2.077 1.151 0.407